**Computed tautomers (isolated molecules, 298.15 K, ±1.7 to 4 kJ/mol)**

| tautomer A | tautomer B | ΔH (A to B) (kJ/mol) | ΔG (A to B) (kJ/mol) |
| --- | --- | --- | --- |
| OCC(=S)c1ccoc1 | O=CC(S)c1ccoc1 | -20 | -21 |
| OC=C(S)c1ccoc1 | O=CC(S)c1ccoc1 | -2 | -4 |
| O=CC(=C1NC=CC=C1Cl)c1ncns1 | O=CC(c1ncns1)c1ncccc1Cl | 4 | -2 |
| O=CC(=C1N=CNS1)c1ncccc1Cl | O=CC(c1ncns1)c1ncccc1Cl | -18 | -23 |
| O=CC(=C1NC=NS1)c1ncccc1Cl | O=CC(c1ncns1)c1ncccc1Cl | 12 | 6 |
| OC=C(c1ncns1)c1ncccc1Cl | O=CC(c1ncns1)c1ncccc1Cl | 29 | 22 |
| O=CC(=C1NN=CO1)C(O)CC1CO1 | O=CC(c1nnco1)C(O)CC1CO1 | -23 | -26 |
| OC=C(c1nnco1)C(O)CC1CO1 | O=CC(c1nnco1)C(O)CC1CO1 | 8 | 4 |
| O=CC1(CO)CCCC(NCc2ccn[nH]c2=S)SC1 | O=CC1(CO)CCCC(NCc2ccnnc2S)SC1 | 22 | 24 |
| O=CC1(CO)CCCC(NCC2C=CN=NC2=S)SC1 | O=CC1(CO)CCCC(NCc2ccnnc2S)SC1 | -158 | -153 |